# Bonds broken and formed (calculated, gas phase, 298.15 K, bond dissociation enthalpies in kcal/mol, ±0.6 kcal/mol)

O=[N+]([O-])c1ncccc1O + chlorine, ClCl -> O=[N+]([O-])c1nc(Cl)ccc1O + hydrogen chloride, Cl
Broken: C-H in O=[N+]([O-])c1ncccc1O 109.5, Cl-Cl in chlorine, ClCl 57.8
Formed: C-Cl in O=[N+]([O-])c1nc(Cl)ccc1O 93.1, H-Cl in hydrogen chloride, Cl 103.0
ΔH = 167.3 - 196.1 = -28.8 kcal/mol

OCc1cccnc1C(F)(F)F + bromine, BrBr -> FC(F)(F)c1ncccc1Br + OCBr
Broken: C-C in OCc1cccnc1C(F)(F)F 99.4, Br-Br in bromine, BrBr 46.0
Formed: C-Br in FC(F)(F)c1ncccc1Br 78.8, C-Br in OCBr 68.7
ΔH = 145.4 - 147.5 = -2.1 kcal/mol